Calculated positions (Å), a relaxed molecule. Atoms in the order of the SMILES, hydrogens last

O=C(COC(F)(F)F)/N=C/c1ccco1:

Angles: O1–C2–C3 124°, O1–C2–N9 126°, C3–C2–N9 110°, C2–C3–O4 112°, C3–O4–C5 115°, O4–C5–F6 112°, O4–C5–F7 108°, O4–C5–F8 113°, F6–C5–F7 108°, F6–C5–F8 106°, F7–C5–F8 109°, C2–N9–C10 115°, N9–C10–C11 121°, C10–C11–C12 134°, C10–C11–O15 116°, C12–C11–O15 110°, C11–C12–C13 106°, C12–C13–C14 106°, C13–C14–O15 111°, C11–O15–C14 107°

atom	x (Å)	y (Å)	z (Å)
O1	-1.460	1.887	-0.062
C2	-0.410	1.441	0.319
C3	0.365	1.984	1.501
O4	-0.324	3.037	2.156
C5	-1.049	2.664	3.218
F6	-0.277	2.243	4.231
F7	-1.745	3.702	3.634
F8	-1.889	1.661	2.946
N9	0.312	0.394	-0.299
C10	-0.414	-0.469	-0.911
C11	0.177	-1.562	-1.630
C12	1.466	-1.936	-1.878
C13	1.392	-3.120	-2.662
C14	0.065	-3.375	-2.831
O15	-0.689	-2.443	-2.212
H16	0.606	1.170	2.185
H17	1.302	2.397	1.134
H18	-1.503	-0.406	-0.910
H19	2.342	-1.417	-1.534
H20	2.206	-3.703	-3.051
H21	-0.472	-4.151	-3.345